Electron affinities of radicals (calculated, isolated molecules, 298.15 K, ±0.5 kcal/mol)

radical: anion, electron affinity (kcal/mol)
COCOC(=O)[N]CO: COCOC(=O)[N-]CO, 72.2
COCOC(=O)NC[O]: COCOC(=O)NC[O-], 57.3
N=C([S])CC1CO1: N=C([S-])CC1CO1, 68.9
CSc1c([O])ccc2onc(S(N)(=O)=O)c12: CSc1c([O-])ccc2onc(S(N)(=O)=O)c12, 71.9
CSc1c(O)ccc2onc(S([NH])(=O)=O)c12: CSc1c(O)ccc2onc(S([NH-])(=O)=O)c12, 88.1
COC(=O)[CH]C(C)=O: COC(=O)[CH-]C(C)=O, 63.5
[CH2]C(=O)CC(=O)OC: [CH2-]C(=O)CC(=O)OC, 48.3